**Tautomers, calculated (gas phase, 298.15 K, ±0.5 kcal/mol)**

tautomer A: tautomer B | ΔH (A to B) (kcal/mol) | ΔG (A to B) (kcal/mol)
CSN1CCC(C(C)(C)C)CC1=O: CSN1CCC(C(C)(C)C)C=C1O | 18.4 | 18.7
CSN1CCC(C(C)C)CC1=O: CSN1CCC(C(C)C)C=C1O | 18.8 | 19.1
CSN1CCC(C(F)(F)F)CC1=O: CSN1CCC(C(F)(F)F)C=C1O | 17.3 | 17.8
CSN1CCC(C)CC1=O: CSN1CCC(C)C=C1O | 19.1 | 19.4
CSN1CCC(C=O)CC1=O: CSN1CCC(=CO)C=C1O | 20.1 | 20.6
CSN1CCC(C=O)CC1=O: CSN1CCC(=CO)CC1=O | 7.0 | 7.2
CSN1CCC(C=O)CC1=O: CSN1CCC(C=O)C=C1O | 16.2 | 16.8
CSN1CCC(CN)CC1=O: CSN1CCC(CN)C=C1O | 18.6 | 19.2
CSN1CCC(CO)CC1=O: CSN1CCC(CO)C=C1O | 17.9 | 18.6
CSN1CCC(Cc2ccccc2)CC1=O: CSN1CCC(Cc2ccccc2)C=C1O | 18.8 | 19.0
CSN1CCC(N(C)C)CC1=O: CSN1CCC(N(C)C)C=C1O | 17.3 | 17.7
CSN1CCC(O)CC1=O: CSN1CCC(O)C=C1O | 17.2 | 17.0
CSN1CCC(S(C)(=O)=O)CC1=O: CSN1CCC(S(C)(=O)=O)C=C1O | 16.5 | 16.5
CSN1CCC(c2ccccc2)CC1=O: CSN1CCC(c2ccccc2)C=C1O | 18.8 | 18.4